## Computed conformers (isolated molecules, atoms numbered as in the SMILES, hydrogens last, ±0.4 kJ/mol)

### O=CONc1ccc(C=O)c2ncncc12

conformer,shape,energy above the lowest (kJ/mol)
1,O1-C2-O3-N4 -1°; C2-O3-N4-C5 122°; O3-N4-C5-C6 14°; C7-C8-C9-O10 1°; hydrogen bond N4-H···O1 2.00 Å,0.00
2,O1-C2-O3-N4 1°; C2-O3-N4-C5 98°; O3-N4-C5-C6 -117°; C7-C8-C9-O10 0°; hydrogen bond N4-H···O1 2.08 Å,0.24

### N#C[C@](O)(S)COC(F)(F)F

conformer,shape,energy above the lowest (kJ/mol)
1,C2-C3-O4-H12 -75°; C2-C3-S5-H13 -172°; C2-C3-C6-O7 173°; C3-C6-O7-C8 177°; C6-O7-C8-F9 60°,0.00
2,C2-C3-O4-H12 -178°; C2-C3-S5-H13 51°; C2-C3-C6-O7 -179°; C3-C6-O7-C8 -178°; C6-O7-C8-F9 62°,0.67
3,C2-C3-O4-H12 -58°; C2-C3-S5-H13 -46°; C2-C3-C6-O7 60°; C3-C6-O7-C8 -180°; C6-O7-C8-F9 -180°,3.42
4,C2-C3-O4-H12 67°; C2-C3-S5-H13 47°; C2-C3-C6-O7 -67°; C3-C6-O7-C8 -178°; C6-O7-C8-F9 -59°,3.81
5,C2-C3-O4-H12 -70°; C2-C3-S5-H13 -178°; C2-C3-C6-O7 57°; C3-C6-O7-C8 180°; C6-O7-C8-F9 -180°,4.42

### CSc1cccc(OCC(=O)O)c1

conformer,shape,energy above the lowest (kJ/mol)
1,C1-S2-C3-C4 -180°; C6-C7-O8-C9 179°; C7-O8-C9-C10 -68°; O8-C9-C10-O11 150°; C9-C10-O12-H22 -179°,0.00
2,C1-S2-C3-C4 178°; C6-C7-O8-C9 -1°; C7-O8-C9-C10 -74°; O8-C9-C10-O11 -7°; C9-C10-O12-H22 178°,0.58
3,C1-S2-C3-C4 0°; C6-C7-O8-C9 1°; C7-O8-C9-C10 179°; O8-C9-C10-O11 180°; C9-C10-O12-H22 0°,1.98
4,C1-S2-C3-C4 -111°; C6-C7-O8-C9 -176°; C7-O8-C9-C10 -76°; O8-C9-C10-O11 -2°; C9-C10-O12-H22 179°,4.40
5,C1-S2-C3-C4 -61°; C6-C7-O8-C9 -178°; C7-O8-C9-C10 -75°; O8-C9-C10-O11 -4°; C9-C10-O12-H22 178°,4.96

### CSc1ccnc(/N=C/N2[C@H](N)C[C@H]3CCC[C@H]32)n1

conformer,shape,energy above the lowest (kJ/mol)
1,C1-S2-C3-C4 -180°; N6-C7-N8-C9 22°; N8-C9-N10-C11 4°; N10-C11-N12-H27 -58°; hydrogen bond N12-H···N8 2.27 Å,0.00
2,C1-S2-C3-C4 -179°; N6-C7-N8-C9 -159°; N8-C9-N10-C11 4°; N10-C11-N12-H27 -59°; hydrogen bond N12-H···N8 2.28 Å,2.78
3,C1-S2-C3-C4 180°; N6-C7-N8-C9 14°; N8-C9-N10-C11 3°; N10-C11-N12-H27 -59°; hydrogen bond N12-H···N8 2.27 Å,3.41
4,C1-S2-C3-C4 180°; N6-C7-N8-C9 -15°; N8-C9-N10-C11 178°; N10-C11-N12-H27 -52°,6.08
5,C1-S2-C3-C4 -179°; N6-C7-N8-C9 -18°; N8-C9-N10-C11 -179°; N10-C11-N12-H27 -52°,7.59

### CSc1ccnc(/N=C/N2[C@H](N)C[C@@H]3CCC[C@H]32)n1

conformer,shape,energy above the lowest (kJ/mol)
1,C1-S2-C3-C4 -180°; N6-C7-N8-C9 18°; N8-C9-N10-C11 3°; N10-C11-N12-H27 -58°,0.00
2,C1-S2-C3-C4 179°; N6-C7-N8-C9 6°; N8-C9-N10-C11 2°; N10-C11-N12-H27 -58°,0.08
3,C1-S2-C3-C4 -179°; N6-C7-N8-C9 -10°; N8-C9-N10-C11 2°; N10-C11-N12-H27 -57°,0.46
4,C1-S2-C3-C4 -179°; N6-C7-N8-C9 -161°; N8-C9-N10-C11 3°; N10-C11-N12-H27 60°,3.00
5,C1-S2-C3-C4 180°; N6-C7-N8-C9 14°; N8-C9-N10-C11 -1°; N10-C11-N12-H27 71°,6.94

### CSc1ccnc(/N=C\N2[C@H](N)C[C@H]3CCC[C@H]32)n1

conformer,shape,energy above the lowest (kJ/mol)
1,C1-S2-C3-C4 178°; N6-C7-N8-C9 101°; N8-C9-N10-C11 -21°; N10-C11-N12-H27 65°; hydrogen bond N12-H···N6 2.26 Å,0.00
2,C1-S2-C3-C4 179°; N6-C7-N8-C9 98°; N8-C9-N10-C11 -20°; N10-C11-N12-H27 65°; hydrogen bond N12-H···N6 2.23 Å,0.05
3,C1-S2-C3-C4 179°; N6-C7-N8-C9 95°; N8-C9-N10-C11 -21°; N10-C11-N12-H27 74°; hydrogen bond N12-H···N6 2.26 Å,2.03
4,C1-S2-C3-C4 -179°; N6-C7-N8-C9 -53°; N8-C9-N10-C11 170°; N10-C11-N12-H27 58°,2.08
5,C1-S2-C3-C4 -177°; N6-C7-N8-C9 -87°; N8-C9-N10-C11 -19°; N10-C11-N12-H27 71°; hydrogen bond N12-H···N19 2.27 Å,2.97